Geometry, calculated (gas phase, Å, at the energy minimum)

48
C15H28BrN3O
H 2.301 -0.835 -3.028
H 0.485 2.733 -1.654
C -0.856 1.198 -0.968
H 0.756 -2.454 -2.374
H 0.282 -0.074 0.147
C -0.965 -1.321 -1.897
H -0.091 2.495 1.450
C -1.668 0.033 -1.571
H -2.059 0.417 -2.516
H -0.331 1.885 -2.941
H -2.556 2.072 0.071
C -2.845 -0.396 -0.661
H -2.615 -0.113 0.365
C 0.541 1.714 1.028
H 1.319 2.191 0.419
C 2.797 -0.744 2.497
H 1.262 -2.205 2.798
C 1.307 -0.446 -2.822
N -1.464 -2.232 -0.861
C -2.884 -1.913 -0.757
H 3.433 -0.082 3.100
Br 0.528 -0.315 -4.629
C 0.881 -0.481 4.036
H 0.987 -1.427 -0.980
H -3.328 -2.385 0.117
H 0.095 -0.975 4.604
C 1.829 -1.490 3.397
H 2.121 1.518 -2.826
O 2.097 0.030 1.535
H -3.446 -2.228 -1.648
C -1.829 2.348 -0.689
C 1.225 0.983 2.163
H -1.359 -1.616 -2.879
C 0.175 1.738 -1.983
H 1.851 1.670 2.747
N -0.275 0.756 0.299
H -2.361 2.617 -1.603
H 3.441 -1.420 1.939
H 1.957 0.775 -1.244
C 0.550 -1.454 -1.982
H -1.295 3.233 -0.346
H 2.381 -2.044 4.160
N 0.262 0.395 3.048
C 1.447 0.931 -2.201
H 1.441 0.148 4.735
H -3.786 0.068 -0.951
H -0.422 -0.102 2.488
H -1.316 -3.197 -1.133

Structure: C[C@]1(NC[C@H]2NCCCO2)CC[C@H](Br)C[C@H]2NCC[C@H]21

48
C15H28BrN3O
H 0.352 0.885 2.450
H -0.321 -0.154 4.497
C 0.947 4.104 -1.043
H -0.070 -0.141 -1.525
C 0.555 -2.759 -0.999
C 0.215 -2.164 1.957
H 1.329 3.454 -0.258
H -1.390 -3.121 -0.169
H -0.008 1.606 0.204
C -0.447 0.154 2.328
O 0.650 1.853 -2.325
H 0.468 3.228 -3.849
H -3.184 -1.257 -0.313
Br 0.204 -5.269 0.348
H -1.551 -1.131 3.673
C -2.532 -0.961 0.508
H 0.574 -3.338 -1.922
H 0.869 -0.520 0.755
C 1.423 -2.914 1.424
C 1.221 -3.597 0.085
C 1.228 2.841 -3.161
N -0.905 0.058 -0.987
H -2.682 -1.654 1.338
H 1.751 -3.654 2.154
H 1.821 4.895 -2.876
H -2.840 0.030 0.835
C -0.885 -2.323 -0.712
H -1.366 0.701 2.138
H 2.843 3.739 -2.029
H 2.176 -3.968 -0.280
C -0.074 -0.848 1.202
H 1.989 2.342 -3.756
C -0.549 2.338 -1.713
H 2.239 -2.193 1.314
C 1.813 3.965 -2.305
C -1.082 -0.990 0.032
H 0.405 -2.497 3.976
N 0.470 -1.722 3.328
H -1.373 2.253 -2.430
H -1.746 1.745 -0.073
H -1.417 -2.214 -1.658
H -0.672 -2.813 1.913
H -0.827 4.327 -2.010
H 0.968 5.121 -0.656
H 1.200 -1.890 -1.168
C -0.807 1.432 -0.529
C -0.542 -0.704 3.584
N -0.441 3.725 -1.297

Structure: C[C@]1(NC[C@H]2NCCCO2)CC[C@H](Br)C[C@H]2NCC[C@@H]21

21
C8H6F3NO3
H -2.545 0.109 1.695
H 1.193 1.279 1.584
C -2.188 -0.907 -1.411
C 2.105 -1.096 1.393
C -2.339 -0.160 0.675
F 2.112 -2.350 0.983
H 2.738 1.462 0.717
H -0.027 -0.073 -2.967
C -0.049 0.370 -1.976
C -1.157 -0.052 -1.151
H -2.363 -1.421 -2.340
O 1.736 -0.320 0.367
C 0.986 1.829 -0.444
N 0.884 1.180 -1.670
F 3.323 -0.793 1.853
C 1.719 1.081 0.654
F 1.269 -1.000 2.435
O 0.657 2.975 -0.266
O -1.242 0.412 0.125
H -3.851 -1.549 -0.039
C -2.961 -0.975 -0.216

Structure: O=C(COC(F)(F)F)/N=C\c1ccco1